**Conformers (calculated, isolated molecules, atoms numbered as in the SMILES, hydrogens last, ±0.4 kJ/mol)**

C[Si](C)(CCNC=O)c1ccccc1:

conformer: shape | ΔE (kJ/mol)
- 1: C1-Si2-C4-C5 -172°; Si2-C4-C5-N6 -63°; C4-C5-N6-C7 107°; C5-N6-C7-O8 4°; C1-Si2-C9-C10 128° | 0.0
- 2: C1-Si2-C4-C5 -56°; Si2-C4-C5-N6 -171°; C4-C5-N6-C7 76°; C5-N6-C7-O8 3°; C1-Si2-C9-C10 -47° | 2.8
- 3: C1-Si2-C4-C5 -69°; Si2-C4-C5-N6 -74°; C4-C5-N6-C7 -81°; C5-N6-C7-O8 -7°; C1-Si2-C9-C10 -168° | 3.6
- 4: C1-Si2-C4-C5 -179°; Si2-C4-C5-N6 75°; C4-C5-N6-C7 -114°; C5-N6-C7-O8 2°; C1-Si2-C9-C10 -16° | 3.7
- 5: C1-Si2-C4-C5 -62°; Si2-C4-C5-N6 178°; C4-C5-N6-C7 -79°; C5-N6-C7-O8 -4°; C1-Si2-C9-C10 7° | 5.2

CC(=O)[C@@]1(B(O)O)CCC([N+](=O)[O-])([N+](=O)[O-])OCSC1:

- 1: C1-C2-C4-B5 130°; C2-C4-B5-O6 48°; C4-B5-O6-H24 -12°; C4-B5-O7-H25 179°; C9-C10-N11-O12 103°; hydrogen bond O6-H···O3 1.97 Å | 0.0
- 2: C1-C2-C4-B5 70°; C2-C4-B5-O6 -89°; C4-B5-O6-H24 -179°; C4-B5-O7-H25 -180°; C9-C10-N11-O12 24° | 7.4
- 3: C1-C2-C4-B5 -82°; C2-C4-B5-O6 -121°; C4-B5-O6-H24 -179°; C4-B5-O7-H25 179°; C9-C10-N11-O12 2° | 9.0
- 4: C1-C2-C4-B5 76°; C2-C4-B5-O6 26°; C4-B5-O6-H24 176°; C4-B5-O7-H25 -176°; C9-C10-N11-O12 -179° | 10.1

CC(C)(C)CCc1cccc(-c2ccccc2)c1:

- 1: C1-C2-C5-C6 61°; C2-C5-C6-C7 180°; C5-C6-C7-C8 94°; C10-C11-C12-C13 39° | 0.0
- 2: C1-C2-C5-C6 63°; C2-C5-C6-C7 -177°; C5-C6-C7-C8 89°; C10-C11-C12-C13 -142° | 0.1
- 3: C1-C2-C5-C6 -169°; C2-C5-C6-C7 -67°; C5-C6-C7-C8 121°; C10-C11-C12-C13 39° | 4.4
- 4: C1-C2-C5-C6 -73°; C2-C5-C6-C7 66°; C5-C6-C7-C8 62°; C10-C11-C12-C13 -143° | 4.4
- 5: C1-C2-C5-C6 73°; C2-C5-C6-C7 -67°; C5-C6-C7-C8 118°; C10-C11-C12-C13 141° | 4.6

CN(C)c1ccc(C=O)nn1:

- 1: C1-N2-C4-C5 -171°; C6-C7-C8-O9 -1° | 0.0
- 2: C1-N2-C4-C5 170°; C6-C7-C8-O9 178° | 24.1

CCOC1CCCC1:

- 1: C1-C2-O3-C4 -180°; C2-O3-C4-C5 -169° | 0.0
- 2: C1-C2-O3-C4 179°; C2-O3-C4-C5 -76° | 0.1
- 3: C1-C2-O3-C4 175°; C2-O3-C4-C5 -173° | 2.6
- 4: C1-C2-O3-C4 -85°; C2-O3-C4-C5 -83° | 5.2
- 5: C1-C2-O3-C4 70°; C2-O3-C4-C5 -107° | 8.5

NNc1onnc1CCc1ccoc1CC[C@@H](Cl)C1CCCC1:

- 1: H24-N1-N2-C3 -77°; N1-N2-C3-O4 -165°; N6-C7-C8-C9 -79°; C7-C8-C9-C10 -65°; C8-C9-C10-C11 -77° | 0.0
- 2: H24-N1-N2-C3 -39°; N1-N2-C3-O4 -17°; N6-C7-C8-C9 91°; C7-C8-C9-C10 58°; C8-C9-C10-C11 80° | 2.9
- 3: H24-N1-N2-C3 -40°; N1-N2-C3-O4 -19°; N6-C7-C8-C9 89°; C7-C8-C9-C10 58°; C8-C9-C10-C11 81° | 4.7
- 4: H24-N1-N2-C3 -83°; N1-N2-C3-O4 24°; N6-C7-C8-C9 69°; C7-C8-C9-C10 178°; C8-C9-C10-C11 -66° | 11.9
- 5: H24-N1-N2-C3 34°; N1-N2-C3-O4 23°; N6-C7-C8-C9 -129°; C7-C8-C9-C10 147°; C8-C9-C10-C11 95° | 28.7